Calculated reaction enthalpies from bond strengths (gas phase, 298.15 K, bond dissociation enthalpies in kJ/mol, machine-learned potential, ±2 kJ/mol)

NC1CCC(Cl)C1 + hydrogen ([H][H]) → aminocyclopentane (NC1CCCC1) + hydrogen chloride (Cl): ΔH -51.8 kJ/mol
  broken: C-Cl in NC1CCC(Cl)C1 348.0, H-H in hydrogen ([H][H]) 435.4
  formed: C-H in aminocyclopentane (NC1CCCC1) 404.1, Cl-H in hydrogen chloride (Cl) 431.1

NCC1CCC(Br)C1 + methane (C) → ethylamine (CCN) + bromocyclopentane (BrC1CCCC1): ΔH 19.8 kJ/mol
  broken: C-C in NCC1CCC(Br)C1 332.2, C-H in methane (C) 438.0
  formed: C-C in ethylamine (CCN) 345.1, C-H in bromocyclopentane (BrC1CCCC1) 405.3

NCC1CCC(CN)C1 + chlorine (ClCl) → NCl + NCC1CCC(CCl)C1: ΔH -13.5 kJ/mol
  broken: N-C in NCC1CCC(CN)C1 357.4, Cl-Cl in chlorine (ClCl) 242.0
  formed: N-Cl in NCl 256.4, C-Cl in NCC1CCC(CCl)C1 356.5

NCC1CCC(O)C1 + water (O) → NCO + hydroxycyclopentane (OC1CCCC1): ΔH 49.0 kJ/mol
  broken: C-C in NCC1CCC(O)C1 343.3, O-H in water (O) 496.4
  formed: C-O in NCO 386.6, C-H in hydroxycyclopentane (OC1CCCC1) 404.1

aminomethylcyclopentane (NCC1CCCC1) + chlorine (ClCl) → chloromethylcyclopentane (ClCC1CCCC1) + NCl: ΔH -13.6 kJ/mol
  broken: C-N in aminomethylcyclopentane (NCC1CCCC1) 356.9, Cl-Cl in chlorine (ClCl) 242.0
  formed: C-Cl in chloromethylcyclopentane (ClCC1CCCC1) 356.1, N-Cl in NCl 256.4

O=C(O)C1CCC(O)C1 + chloromethane (CCl) → COC(=O)C1CCC(O)C1 + hydrogen chloride (Cl): ΔH 8.8 kJ/mol
  broken: O-H in O=C(O)C1CCC(O)C1 459.4, C-Cl in chloromethane (CCl) 349.7
  formed: O-C in COC(=O)C1CCC(O)C1 369.2, H-Cl in hydrogen chloride (Cl) 431.1

carboxycyclopentane (O=C(O)C1CCCC1) + chlorine (ClCl) → O=C(O)C1CCC(Cl)C1 + hydrogen chloride (Cl): ΔH -133.5 kJ/mol
  broken: C-H in carboxycyclopentane (O=C(O)C1CCCC1) 405.1, Cl-Cl in chlorine (ClCl) 242.0
  formed: C-Cl in O=C(O)C1CCC(Cl)C1 349.5, H-Cl in hydrogen chloride (Cl) 431.1